## Conformers, calculated (isolated molecules, atoms numbered as in the SMILES, hydrogens last, ±0.004 eV)

### C[C@H](c1ncno1)c1cccc(C(=O)O)c1P(C)C

conformer: shape | ΔE (eV)
1: C1-C2-C3-N4 -16°; C1-C2-C8-C9 77°; C11-C12-C13-O14 -126°; C12-C13-O15-H28 -175°; C12-C16-P17-C18 -81° | 0.000
2: C1-C2-C3-N4 24°; C1-C2-C8-C9 -100°; C11-C12-C13-O14 -124°; C12-C13-O15-H28 -176°; C12-C16-P17-C18 36° | 0.047
3: C1-C2-C3-N4 -165°; C1-C2-C8-C9 -110°; C11-C12-C13-O14 127°; C12-C13-O15-H28 176°; C12-C16-P17-C18 -35° | 0.057
4: C1-C2-C3-N4 -28°; C1-C2-C8-C9 67°; C11-C12-C13-O14 132°; C12-C13-O15-H28 177°; C12-C16-P17-C18 -140° | 0.077

### O=C(NS(=O)(=O)c1nnon1)[C@H]1CC[C@H]2CCCC[C@H]2C1

1: O1-C2-N3-S4 -173°; C2-N3-S4-O5 -42°; N3-S4-C7-N8 178°; O1-C2-C12-C13 -90° | 0.000
2: O1-C2-N3-S4 1°; C2-N3-S4-O5 -59°; N3-S4-C7-N8 40°; O1-C2-C12-C13 -9° | 0.002
3: O1-C2-N3-S4 3°; C2-N3-S4-O5 171°; N3-S4-C7-N8 -157°; O1-C2-C12-C13 -111° | 0.039
4: O1-C2-N3-S4 4°; C2-N3-S4-O5 171°; N3-S4-C7-N8 -157°; O1-C2-C12-C13 -82° | 0.045

### O=C(NS(=O)(=O)c1nnon1)[C@H]1CC[C@H]2CCCC[C@@H]2C1

1: O1-C2-N3-S4 5°; C2-N3-S4-O5 163°; N3-S4-C7-N8 40°; O1-C2-C12-C13 -150°; C2 on C12 axial; C16 on C15 equatorial; C19 on C20 equatorial; C14 on C15 equatorial; C21 on C20 equatorial | 0.000
2: O1-C2-N3-S4 -1°; C2-N3-S4-O5 -59°; N3-S4-C7-N8 40°; O1-C2-C12-C13 2°; C2 on C12 axial; C16 on C15 equatorial; C19 on C20 equatorial; C14 on C15 equatorial; C21 on C20 equatorial | 0.019
3: O1-C2-N3-S4 2°; C2-N3-S4-O5 -55°; N3-S4-C7-N8 -155°; O1-C2-C12-C13 -149°; C2 on C12 axial; C16 on C15 equatorial; C19 on C20 equatorial; C14 on C15 equatorial; C21 on C20 equatorial | 0.028
4: O1-C2-N3-S4 0°; C2-N3-S4-O5 -54°; N3-S4-C7-N8 -151°; O1-C2-C12-C13 7°; C2 on C12 axial; C16 on C15 equatorial; C19 on C20 equatorial; C14 on C15 equatorial; C21 on C20 equatorial | 0.040